**Calculated proton affinities (gas phase, 298.15 K, from a machine-learned potential, ±0.6 kcal/mol)**

C=Cc1cccc(C(=O)OCCC)c1

{"ion_formed": "C=Cc1cccc(C(=[OH+])OCCC)c1", "atom": "O", "proton_affinity_kcal_per_mol": 206.3}
{"ion_formed": "C=Cc1cccc(C(=O)[OH+]CCC)c1", "atom": "O", "proton_affinity_kcal_per_mol": 185.7}

C=Cc1cccc(C(=O)OCCN)c1

{"ion_formed": "C=Cc1cccc(C(=O)OCC[NH3+])c1", "atom": "N", "proton_affinity_kcal_per_mol": 227.6}

C=Cc1cccc(C(=O)OCCl)c1

{"ion_formed": "C=Cc1cccc(C(=[OH+])OCCl)c1", "atom": "O", "proton_affinity_kcal_per_mol": 197.9}

C=Cc1cccc(C(=O)OCNC(C)=O)c1

{"ion_formed": "C=Cc1cccc(C(=O)OCNC(C)=[OH+])c1", "atom": "O", "proton_affinity_kcal_per_mol": 212.4}

C=Cc1cccc(C(=O)OCOC(C)=O)c1

{"ion_formed": "C=Cc1cccc(C(=[OH+])OCOC(C)=O)c1", "atom": "O", "proton_affinity_kcal_per_mol": 211.2}
{"ion_formed": "C=Cc1cccc(C(=O)[OH+]COC(C)=O)c1", "atom": "O", "proton_affinity_kcal_per_mol": 188.0}

C=Cc1cccc(C(=O)OCS(C)(=O)=O)c1

{"ion_formed": "C=Cc1cccc(C(=[OH+])OCS(C)(=O)=O)c1", "atom": "O", "proton_affinity_kcal_per_mol": 204.0}
{"ion_formed": "C=Cc1cccc(C(=O)OCS(C)(=O)=[OH+])c1", "atom": "O", "proton_affinity_kcal_per_mol": 201.0}
{"ion_formed": "C=Cc1cccc(C(=O)[OH+]CS(C)(=O)=O)c1", "atom": "O", "proton_affinity_kcal_per_mol": 182.8}

C=Cc1cccc(C(=O)OCS)c1

{"ion_formed": "C=Cc1cccc(C(=[OH+])OCS)c1", "atom": "O", "proton_affinity_kcal_per_mol": 201.6}
{"ion_formed": "C=Cc1cccc(C(=O)[OH+]CS)c1", "atom": "O", "proton_affinity_kcal_per_mol": 182.8}
{"ion_formed": "C=Cc1cccc(C(=O)OC[SH2+])c1", "atom": "S", "proton_affinity_kcal_per_mol": 182.0}

C=Cc1cccc(C(=O)OCSC)c1

{"ion_formed": "C=Cc1cccc(C(=[OH+])OCSC)c1", "atom": "O", "proton_affinity_kcal_per_mol": 205.0}
{"ion_formed": "C=Cc1cccc(C(=O)OC[SH+]C)c1", "atom": "S", "proton_affinity_kcal_per_mol": 199.5}
{"ion_formed": "C=Cc1cccc(C(=O)[OH+]CSC)c1", "atom": "O", "proton_affinity_kcal_per_mol": 186.5}